# Interaction energies (computed, isolated molecules, molecules kept rigid in the shapes that they have in contact, zero with the same shapes far apart, ±0.4 kJ/mol)

## methanethiol (CS) and ethylene oxide (C1CO1), S···O

distance (Å): interaction energy (kJ/mol)
3.07: -5.4
3.27: -12.0
3.47: -13.5
3.67: -12.7
3.87: -11.0
4.17: -8.4
4.47: -6.2
4.97: -3.7
5.47: -2.2
6.47: -0.9
7.47: -0.5
9.47: -0.2

## CC(=O)[C@@H](C)Br and ethylene oxide (C1CO1), C···O

2.42: -15.2
2.62: -26.9
2.82: -29.6
3.02: -28.0
3.22: -24.9
3.52: -19.6
3.82: -15.1
4.32: -9.6
4.82: -6.3
5.82: -3.0
6.82: -1.6
8.82: -0.7

## C=C[C@@H](N)C=O and benzonitrile (N#Cc1ccccc1), C···C

2.82: -13.2
3.02: -21.7
3.22: -23.7
3.42: -22.6
3.62: -20.1
3.92: -16.0
4.22: -12.5
4.72: -8.1
5.22: -5.4
6.22: -2.6
7.22: -1.5
9.22: -0.6

## COCC(=O)O and ethane (CC), O···C

3.00: -3.6
3.20: -7.5
3.40: -8.4
3.60: -7.9
3.80: -6.9
4.10: -5.2
4.40: -3.7
4.90: -2.1
5.40: -1.2
6.40: -0.5
7.40: -0.2
9.40: -0.1

## CC(O)(O)CN and formamide (NC=O), O···H

1.55: -22.8
1.75: -48.5
1.95: -54.1
2.15: -51.1
2.35: -45.0
2.65: -35.2
2.95: -26.9
3.45: -17.2
3.95: -11.4
4.95: -5.5
5.95: -3.0
7.95: -1.2

## CC#CBC[SiH3] and tetrahydrofuran (C1CCOC1), C···O

2.89: -8.7
3.09: -18.0
3.29: -20.0
3.49: -18.9
3.69: -16.5
3.99: -12.6
4.29: -9.4
4.79: -5.7
5.29: -3.5
6.29: -1.6
7.29: -0.9
9.29: -0.3